# Electron affinities of radicals, computed (gas phase, 298.15 K, machine-learned potential, ±1.8 kJ/mol)

radical: anion, electron affinity (kJ/mol)
CC([CH]C#N)CBr: CC([CH-]C#N)CBr, 190.9